## Electron affinities of radicals, computed (gas phase, 298.15 K, machine-learned potential, ±2 kJ/mol)

radical	anion	electron affinity (kJ/mol)
[NH]Cc1cncnc1	[NH-]Cc1cncnc1	137.6
[NH]Cc1cnc(F)nc1	[NH-]Cc1cnc(F)nc1	148.2
NCc1ncc(C[O])cn1	NCc1ncc(C[O-])cn1	250.3
[NH]C(=O)c1cnc(CN)nc1	[NH-]C(=O)c1cnc(CN)nc1	339.2
NCc1ncc(C([O])=O)cn1	NCc1ncc(C(=O)[O-])cn1	397.3